## Reaction enthalpies from bond strengths, computed (isolated molecules, 298.15 K, bond dissociation enthalpies in kJ/mol, from a machine-learned potential, ±2 kJ/mol)

CC(O)C(O)CN + ClCl (chlorine) -> CC(O)Cl + NCC(O)Cl
Broken: C-C in CC(O)C(O)CN 354, Cl-Cl in ClCl (chlorine) 242
Formed: C-Cl in CC(O)Cl 353, C-Cl in NCC(O)Cl 354
ΔH = 596 - 707 = -111 kJ/mol